**Calculated isomers of C8H8O3 (isolated molecules, 298.15 K, ±0.2 kcal/mol)**

isomer               relative enthalpy (kcal/mol)
O=C(O)/C=C/Cc1ccco1  0.0
O=C(O)/C=C\Cc1ccco1  1.6